Enthalpies of isomers (calculated, isolated molecules, 298.15 K, machine-learned potential, ±1.2 kJ/mol):

C15H22N2O

| isomer | enthalpy above the lowest of these (kJ/mol) |
| --- | --- |
| CN1[C@@H](CCc2ccccc2)C[C@H]2CNCO[C@H]21 | 0 |
| CN1[C@@H](CCc2ccccc2)C[C@@H]2CNCO[C@@H]21 | 9 |
| CN1[C@@H](CCc2ccccc2)C[C@@H]2CNCO[C@H]21 | 17 |
| CN1[C@@H](CCc2ccccc2)C[C@H]2CNCO[C@@H]21 | 29 |

C8H11BrN2O2

| isomer | enthalpy above the lowest of these (kJ/mol) |
| --- | --- |
| OCC[C@@H]1c2ocnc2CN[C@H]1Br | 0 |
| OCC[C@@H]1c2ocnc2CN[C@@H]1Br | 2 |

C6H9NO3

| isomer | enthalpy above the lowest of these (kJ/mol) |
| --- | --- |
| NC(=O)[C@H]1C[C@@H](C(=O)O)C1 | 0 |
| NCOc1coc(CO)c1 | 179 |
| COc1cc(CCO)on1 | 234 |
| COC(=O)C1(/C=N/O)CC1 | 261 |